## Calculated vibrations (isolated molecules, harmonic)

### C1C[C@@H]2CCNC[C@@H]2[C@H]2CCNC[C@@H]2C1, C13H24N2

Harmonic vibrations (cm^-1): 52, 83, 152, 169, 185, 212, 250, 288, 318, 334, 338, 367, 381, 416, 436, 453, 473, 503, 540, 587, 631, 648, 765, 777, 798, 817, 831, 868, 892, 899, 907, 913, 941, 971, 986, 989, 1009, 1022, 1031, 1060, 1074, 1081, 1093, 1123, 1131, 1146, 1154, 1170, 1176, 1183, 1191, 1204, 1215, 1244, 1256, 1274, 1284, 1297, 1303, 1316, 1320, 1334, 1343, 1352, 1359, 1367, 1370, 1377, 1385, 1390, 1396, 1403, 1408, 1412, 1424, 1427, 1476, 1480, 1483, 1485, 1493, 1496, 1498, 1501, 1507, 1512, 1515, 2927, 2928, 2972, 2980, 2991, 2996, 3005, 3015, 3018, 3022, 3025, 3032, 3037, 3050, 3059, 3072, 3076, 3078, 3080, 3083, 3105, 3112, 3497, 3538
Zero-point energy: 229.3 kcal/mol
Entropy at 298.15 K (vibrations below 60 cm^-1 counted as 60): 461.1 J/(mol K)
Rotational constants (GHz): 0.894, 0.506, 0.376

### C1C[C@@H]2CCNC[C@H]2[C@H]2CCNC[C@@H]2C1, C13H24N2

Harmonic vibrations (cm^-1): 76, 88, 127, 153, 195, 225, 249, 267, 287, 316, 343, 371, 396, 411, 420, 452, 481, 508, 548, 557, 564, 683, 743, 796, 804, 808, 848, 864, 869, 889, 918, 924, 957, 960, 980, 1008, 1019, 1028, 1038, 1065, 1088, 1097, 1104, 1116, 1124, 1142, 1154, 1174, 1176, 1189, 1197, 1207, 1219, 1238, 1255, 1257, 1274, 1287, 1306, 1311, 1324, 1327, 1336, 1340, 1346, 1358, 1371, 1382, 1390, 1394, 1400, 1401, 1406, 1410, 1414, 1429, 1484, 1488, 1489, 1490, 1493, 1495, 1501, 1505, 1513, 1517, 1532, 2920, 2926, 2965, 2984, 2993, 3008, 3011, 3016, 3017, 3025, 3029, 3033, 3041, 3052, 3054, 3061, 3067, 3069, 3076, 3079, 3085, 3092, 3537, 3549
Zero-point energy: 229.3 kcal/mol
Entropy at 298.15 K (vibrations below 60 cm^-1 counted as 60): 462.2 J/(mol K)
Rotational constants (GHz): 0.975, 0.458, 0.347

### CC(=O)NCSC(=O)CP(C)C, C7H14NO2PS

Harmonic vibrations (cm^-1): 28, 29, 45, 63, 74, 86, 120, 163, 188, 202, 221, 232, 257, 300, 312, 328, 387, 456, 507, 546, 567, 610, 662, 670, 692, 716, 727, 745, 792, 823, 842, 919, 937, 970, 988, 1020, 1059, 1059, 1137, 1179, 1237, 1256, 1291, 1320, 1335, 1335, 1404, 1444, 1451, 1460, 1464, 1475, 1479, 1479, 1494, 1536, 1705, 1756, 3027, 3033, 3056, 3059, 3104, 3112, 3121, 3123, 3129, 3132, 3134, 3158, 3174, 3638
Zero-point energy: 130.9 kcal/mol
Entropy at 298.15 K (vibrations below 60 cm^-1 counted as 60): 528.3 J/(mol K)
Rotational constants (GHz): 1.045, 0.449, 0.388

### N#C[C@@](O)(CF)CCCl, C5H7ClFNO

Harmonic vibrations (cm^-1): 67, 92, 105, 118, 172, 191, 266, 280, 369, 407, 422, 450, 583, 684, 727, 785, 802, 936, 1017, 1020, 1097, 1107, 1134, 1192, 1230, 1287, 1297, 1345, 1360, 1404, 1426, 1482, 1504, 1506, 2286, 3062, 3075, 3102, 3116, 3143, 3173, 3801
Zero-point energy: 75.2 kcal/mol
Entropy at 298.15 K (vibrations below 60 cm^-1 counted as 60): 415.0 J/(mol K)
Rotational constants (GHz): 2.540, 0.662, 0.597

### C=C/C=C/c1nnn(C(F)(F)F)c1O[C@@H](C)S, C9H10F3N3OS

Harmonic vibrations (cm^-1): 21, 30, 42, 60, 66, 86, 103, 143, 167, 184, 235, 241, 257, 272, 284, 303, 348, 364, 394, 434, 438, 472, 491, 554, 601, 642, 649, 669, 686, 720, 758, 804, 820, 869, 894, 916, 928, 961, 975, 1033, 1038, 1049, 1099, 1135, 1150, 1168, 1202, 1230, 1254, 1289, 1311, 1315, 1328, 1331, 1342, 1356, 1408, 1420, 1457, 1491, 1499, 1503, 1610, 1668, 1702, 2698, 3053, 3080, 3135, 3148, 3155, 3155, 3160, 3172, 3247
Zero-point energy: 119.0 kcal/mol
Entropy at 298.15 K (vibrations below 60 cm^-1 counted as 60): 560.8 J/(mol K)
Rotational constants (GHz): 0.579, 0.272, 0.211